Reaction enthalpies from bond strengths (computed, gas phase, 298.15 K, bond dissociation enthalpies in kJ/mol, from a machine-learned potential, ±2 kJ/mol):

CS(=O)(=O)C1CC([N+](=O)[O-])CCC1=O + C -> C[N+](=O)[O-] + CS(=O)(=O)C1CCCCC1=O: ΔH 22 kJ/mol
  broken: N-C in CS(=O)(=O)C1CC([N+](=O)[O-])CCC1=O 254, C-H in C 438
  formed: N-C in C[N+](=O)[O-] 253, C-H in CS(=O)(=O)C1CCCCC1=O 417

C#Cc1ccc(C=C)[nH]1 + ClCl -> C#Cc1cc(Cl)c(C=C)[nH]1 + Cl: ΔH -114 kJ/mol
  broken: C-H in C#Cc1ccc(C=C)[nH]1 501, Cl-Cl in ClCl 242
  formed: C-Cl in C#Cc1cc(Cl)c(C=C)[nH]1 426, H-Cl in Cl 431